Bond dissociation enthalpy by substituent (computed, isolated molecules, 298.15 K, ±2 kJ/mol)

substituent: molecule; product; bond dissociation enthalpy (kJ/mol)
ethynyl: C#CCN(C)C(=O)CC(C)C; C#C[CH]N(C)C(=O)CC(C)C + [H]; 342
formyl: CC(C)CC(=O)N(C)CC=O; CC(C)CC(=O)N(C)[CH]C=O + [H]; 344
vinyl: C=CCN(C)C(=O)CC(C)C; C=C[CH]N(C)C(=O)CC(C)C + [H]; 350
acetyl: CC(=O)CN(C)C(=O)CC(C)C; CC(=O)[CH]N(C)C(=O)CC(C)C + [H]; 354
cyano: CC(C)CC(=O)N(C)CC#N; CC(C)CC(=O)N(C)[CH]C#N + [H]; 356
phenyl: CC(C)CC(=O)N(C)Cc1ccccc1; CC(C)CC(=O)N(C)[CH]c1ccccc1 + [H]; 358
carboxy: CC(C)CC(=O)N(C)CC(=O)O; CC(C)CC(=O)N(C)[CH]C(=O)O + [H]; 363
methoxycarbonyl: COC(=O)CN(C)C(=O)CC(C)C; COC(=O)[CH]N(C)C(=O)CC(C)C + [H]; 366
dihydroxyboryl: CC(C)CC(=O)N(C)CB(O)O; CC(C)CC(=O)N(C)[CH]B(O)O + [H]; 367
dimethylamino: CC(C)CC(=O)N(C)CN(C)C; CC(C)CC(=O)N(C)[CH]N(C)C + [H]; 381
H: CC(C)CC(=O)N(C)C; [CH2]N(C)C(=O)CC(C)C + [H]; 383
methylthio: CSCN(C)C(=O)CC(C)C; CS[CH]N(C)C(=O)CC(C)C + [H]; 384
amino: CC(C)CC(=O)N(C)CN; CC(C)CC(=O)N(C)[CH]N + [H]; 387
methyl: CCN(C)C(=O)CC(C)C; C[CH]N(C)C(=O)CC(C)C + [H]; 387
hydroxy: CC(C)CC(=O)N(C)CO; CC(C)CC(=O)N(C)[CH]O + [H]; 388
carbamoyl: CC(C)CC(=O)N(C)CC(N)=O; CC(C)CC(=O)N(C)[CH]C(N)=O + [H]; 388
cyclopropyl: CC(C)CC(=O)N(C)CC1CC1; CC(C)CC(=O)N(C)[CH]C1CC1 + [H]; 388
mercapto: CC(C)CC(=O)N(C)CS; CC(C)CC(=O)N(C)[CH]S + [H]; 389
nitro: CC(C)CC(=O)N(C)C[N+](=O)[O-]; CC(C)CC(=O)N(C)[CH][N+](=O)[O-] + [H]; 392
isopropyl: CC(C)CC(=O)N(C)CC(C)C; CC(C)[CH]N(C)C(=O)CC(C)C + [H]; 393
ethyl: CCCN(C)C(=O)CC(C)C; CC[CH]N(C)C(=O)CC(C)C + [H]; 394
hydroxymethyl: CC(C)CC(=O)N(C)CCO; CC(C)CC(=O)N(C)[CH]CO + [H]; 395
benzyl: CC(C)CC(=O)N(C)CCc1ccccc1; CC(C)CC(=O)N(C)[CH]Cc1ccccc1 + [H]; 396
carboxymethyl: CC(C)CC(=O)N(C)CCC(=O)O; CC(C)CC(=O)N(C)[CH]CC(=O)O + [H]; 397
methoxy: COCN(C)C(=O)CC(C)C; CO[CH]N(C)C(=O)CC(C)C + [H]; 398
aminomethyl: CC(C)CC(=O)N(C)CCN; CC(C)CC(=O)N(C)[CH]CN + [H]; 398
trifluoromethyl: CC(C)CC(=O)N(C)CC(F)(F)F; CC(C)CC(=O)N(C)[CH]C(F)(F)F + [H]; 399
acetamido: CC(=O)NCN(C)C(=O)CC(C)C; CC(=O)N[CH]N(C)C(=O)CC(C)C + [H]; 400
chloro: CC(C)CC(=O)N(C)CCl; CC(C)CC(=O)N(C)[CH]Cl + [H]; 401
tert-butyl: CC(C)CC(=O)N(C)CC(C)(C)C; CC(C)CC(=O)N(C)[CH]C(C)(C)C + [H]; 404
bromo: CC(C)CC(=O)N(C)CBr; CC(C)CC(=O)N(C)[CH]Br + [H]; 404
acetoxy: CC(=O)OCN(C)C(=O)CC(C)C; CC(=O)O[CH]N(C)C(=O)CC(C)C + [H]; 408
methylsulfonyl: CC(C)CC(=O)N(C)CS(C)(=O)=O; CC(C)CC(=O)N(C)[CH]S(C)(=O)=O + [H]; 410
fluoro: CC(C)CC(=O)N(C)CF; CC(C)CC(=O)N(C)[CH]F + [H]; 412

isopropyl: CC(C)CN(C)C(=O)CC1CC1; [CH2]N(CC(C)C)C(=O)CC1CC1 + [H]; 381
methyl: CCN(C)C(=O)CC1CC1; [CH2]N(CC)C(=O)CC1CC1 + [H]; 382
tert-butyl: CN(CC(C)(C)C)C(=O)CC1CC1; [CH2]N(CC(C)(C)C)C(=O)CC1CC1 + [H]; 382
amino: CN(CN)C(=O)CC1CC1; [CH2]N(CN)C(=O)CC1CC1 + [H]; 383
cyclopropyl: CN(CC1CC1)C(=O)CC1CC1; [CH2]N(CC1CC1)C(=O)CC1CC1 + [H]; 383
ethyl: CCCN(C)C(=O)CC1CC1; [CH2]N(CCC)C(=O)CC1CC1 + [H]; 383
aminomethyl: CN(CCN)C(=O)CC1CC1; [CH2]N(CCN)C(=O)CC1CC1 + [H]; 384
hydroxymethyl: CN(CCO)C(=O)CC1CC1; [CH2]N(CCO)C(=O)CC1CC1 + [H]; 386
hydroxy: CN(CO)C(=O)CC1CC1; [CH2]N(CO)C(=O)CC1CC1 + [H]; 387
fluoromethyl: CN(CCF)C(=O)CC1CC1; [CH2]N(CCF)C(=O)CC1CC1 + [H]; 387
benzyl: CN(CCc1ccccc1)C(=O)CC1CC1; [CH2]N(CCc1ccccc1)C(=O)CC1CC1 + [H]; 387
cyanomethyl: CN(CCC#N)C(=O)CC1CC1; [CH2]N(CCC#N)C(=O)CC1CC1 + [H]; 388
ethynyl: C#CCN(C)C(=O)CC1CC1; C#CCN([CH2])C(=O)CC1CC1 + [H]; 388
phenyl: CN(Cc1ccccc1)C(=O)CC1CC1; [CH2]N(Cc1ccccc1)C(=O)CC1CC1 + [H]; 388
2-thienyl: CN(Cc1cccs1)C(=O)CC1CC1; [CH2]N(Cc1cccs1)C(=O)CC1CC1 + [H]; 389
dimethylamino: CN(C)CN(C)C(=O)CC1CC1; [CH2]N(CN(C)C)C(=O)CC1CC1 + [H]; 389
vinyl: C=CCN(C)C(=O)CC1CC1; [CH2]N(CC=C)C(=O)CC1CC1 + [H]; 389
acetyl: CC(=O)CN(C)C(=O)CC1CC1; [CH2]N(CC(C)=O)C(=O)CC1CC1 + [H]; 389
formyl: CN(CC=O)C(=O)CC1CC1; [CH2]N(CC=O)C(=O)CC1CC1 + [H]; 389
H: CN(C)C(=O)CC1CC1; [CH2]N(C)C(=O)CC1CC1 + [H]; 390
acetamido: CC(=O)NCN(C)C(=O)CC1CC1; [CH2]N(CNC(C)=O)C(=O)CC1CC1 + [H]; 390
trifluoromethyl: CN(CC(F)(F)F)C(=O)CC1CC1; [CH2]N(CC(F)(F)F)C(=O)CC1CC1 + [H]; 390
methylthio: CSCN(C)C(=O)CC1CC1; [CH2]N(CSC)C(=O)CC1CC1 + [H]; 390
mercapto: CN(CS)C(=O)CC1CC1; [CH2]N(CS)C(=O)CC1CC1 + [H]; 390
methoxy: COCN(C)C(=O)CC1CC1; [CH2]N(COC)C(=O)CC1CC1 + [H]; 390
carboxy: CN(CC(=O)O)C(=O)CC1CC1; [CH2]N(CC(=O)O)C(=O)CC1CC1 + [H]; 390
carbamoyl: CN(CC(N)=O)C(=O)CC1CC1; [CH2]N(CC(N)=O)C(=O)CC1CC1 + [H]; 391
methoxycarbonyl: COC(=O)CN(C)C(=O)CC1CC1; [CH2]N(CC(=O)OC)C(=O)CC1CC1 + [H]; 391
acetoxy: CC(=O)OCN(C)C(=O)CC1CC1; [CH2]N(COC(C)=O)C(=O)CC1CC1 + [H]; 391
cyano: CN(CC#N)C(=O)CC1CC1; [CH2]N(CC#N)C(=O)CC1CC1 + [H]; 391
methylsulfonyl: CN(CS(C)(=O)=O)C(=O)CC1CC1; [CH2]N(CS(C)(=O)=O)C(=O)CC1CC1 + [H]; 395
chloro: CN(CCl)C(=O)CC1CC1; [CH2]N(CCl)C(=O)CC1CC1 + [H]; 397
nitro: CN(C[N+](=O)[O-])C(=O)CC1CC1; [CH2]N(C[N+](=O)[O-])C(=O)CC1CC1 + [H]; 397
fluoro: CN(CF)C(=O)CC1CC1; [CH2]N(CF)C(=O)CC1CC1 + [H]; 399
bromo: CN(CBr)C(=O)CC1CC1; [CH2]N(CBr)C(=O)CC1CC1 + [H]; 400

phenyl: CC(=O)CCc1ccccc1; [CH2]C(C)=O + [CH2]c1ccccc1; 303
ethynyl: C#CCCC(C)=O; C#C[CH2] + [CH2]C(C)=O; 307
azido: CC(=O)CCN=[N+]=[N-]; [CH2]C(C)=O + [CH2]N=[N+]=[N-]; 319
mercapto: CC(=O)CCS; [CH2]C(C)=O + [CH2]S; 330
formyl: CC(=O)CCC=O; [CH2]C(C)=O + [CH2]C=O; 330
methoxy: COCCC(C)=O; [CH2]OC + [CH2]C(C)=O; 340
silyl: CC(=O)CC[SiH3]; [CH2]C(C)=O + [CH2][SiH3]; 340
chloro: CC(=O)CCCl; [CH2]C(C)=O + [CH2]Cl; 347
carbamoyl: CC(=O)CCC(N)=O; [CH2]C(C)=O + [CH2]C(N)=O; 347
H: CCC(C)=O (2-butanone); [CH3] + [CH2]C(C)=O; 354
benzyl: CC(=O)CCCc1ccccc1; [CH2]C(C)=O + [CH2]Cc1ccccc1; 357
aminomethyl: CC(=O)CCCN; [CH2]C(C)=O + [CH2]CN; 358
nitro: CC(=O)CC[N+](=O)[O-]; [CH2]C(C)=O + [CH2][N+](=O)[O-]; 359
dimethylphosphoryl: CC(=O)CCP(C)(C)=O; [CH2]C(C)=O + [CH2]P(C)(C)=O; 359
fluoro: CC(=O)CCF; [CH2]C(C)=O + [CH2]F; 360
2-hydroxyethyl: CC(=O)CCCCO; [CH2]C(C)=O + [CH2]CCO; 361
methylsulfonyloxy: CC(=O)CCOS(C)(=O)=O; [CH2]C(C)=O + [CH2]OS(C)(=O)=O; 362
cyanomethyl: CC(=O)CCCC#N; [CH2]C(C)=O + [CH2]CC#N; 363
phosphono: CC(=O)CCP(=O)(O)O; [CH2]C(C)=O + [CH2]P(=O)(O)O; 369